Isomers (computed, isolated molecules, 298.15 K):

C8H15NO (±0.2 kcal/mol)

{"isomer": "CC(=O)C/N=C/CC(C)C", "relative_enthalpy_kcal_per_mol": 0.0}
{"isomer": "CC(=O)C/N=C\\CC(C)C", "relative_enthalpy_kcal_per_mol": 3.2}

C6H6ClNO (±0.4 kcal/mol)

{"isomer": "OCc1cc(Cl)ccn1", "relative_enthalpy_kcal_per_mol": 0.0}
{"isomer": "OCc1ccncc1Cl", "relative_enthalpy_kcal_per_mol": 3.5}
{"isomer": "O=c1ccn(CCl)cc1", "relative_enthalpy_kcal_per_mol": 6.0}
{"isomer": "Cl[C@H]1N[C@@H]1c1ccco1", "relative_enthalpy_kcal_per_mol": 36.8}
{"isomer": "CC#C[C@H]1NC(=O)[C@@H]1Cl", "relative_enthalpy_kcal_per_mol": 42.5}
{"isomer": "CC#C/C=N\\C(=O)CCl", "relative_enthalpy_kcal_per_mol": 45.5}

C8H14O4 (±0.2 kcal/mol)

{"isomer": "CC(=O)C[C@H](O)[C@H](O)C[C@H]1CO1", "relative_enthalpy_kcal_per_mol": 0.0}
{"isomer": "CC(=O)C[C@H](O)[C@H](O)C[C@@H]1CO1", "relative_enthalpy_kcal_per_mol": 0.1}
{"isomer": "CC(=O)C[C@H](O)[C@@H](O)C[C@H]1CO1", "relative_enthalpy_kcal_per_mol": 0.8}
{"isomer": "CC(=O)C[C@H](O)[C@@H](O)C[C@@H]1CO1", "relative_enthalpy_kcal_per_mol": 1.1}

C7H7F3O3S (±0.2 kcal/mol)

{"isomer": "C=C/C=C(\\OC(F)(F)F)C(=O)[S@](C)=O", "relative_enthalpy_kcal_per_mol": 0.0}
{"isomer": "C=C/C=C(/OC(F)(F)F)C(=O)[S@](C)=O", "relative_enthalpy_kcal_per_mol": 4.8}

C12H18N2O4 (±0.3 kcal/mol)

{"isomer": "CC(=O)[C@H]1NCCC[C@@H]1[C@H](C(=O)C1CC1)[N+](=O)[O-]", "relative_enthalpy_kcal_per_mol": 0.0}
{"isomer": "CC(=O)[C@H]1NCCC[C@@H]1[C@@H](C(=O)C1CC1)[N+](=O)[O-]", "relative_enthalpy_kcal_per_mol": 0.0}
{"isomer": "CC(=O)[C@H]1NCCC[C@H]1[C@H](C(=O)C1CC1)[N+](=O)[O-]", "relative_enthalpy_kcal_per_mol": 1.5}
{"isomer": "CC(=O)[C@H]1NCCC[C@H]1[C@@H](C(=O)C1CC1)[N+](=O)[O-]", "relative_enthalpy_kcal_per_mol": 1.5}

C8H9NO (±0.2 kcal/mol)

{"isomer": "C=CC/C=C/C(=O)CC#N", "relative_enthalpy_kcal_per_mol": 0.0}
{"isomer": "C=CC/C=C\\C(=O)CC#N", "relative_enthalpy_kcal_per_mol": 2.3}